**Tautomeric equilibria (calculated, gas phase, 298.15 K, from a machine-learned potential, ±1.9 kJ/mol)**

tautomer A	tautomer B	ΔH (A to B) (kJ/mol)	ΔG (A to B) (kJ/mol)	B at equilibrium (%)
CS(=O)(=O)CC(N=O)c1cccs1	CS(=O)(=O)CC(=NO)c1cccs1	-84.4	-81.6	>99
COC(=O)C(N)C(=O)OC	COC(=O)C(=N)C(O)OC	83.5	84.4	<1
COC(=O)C(N)C(=O)OC	COC(=O)C(N)=C(O)OC	48.2	50.5	<1